Electron affinities of radicals, calculated (gas phase, 298.15 K, from a machine-learned potential, ±2 kJ/mol):

radical,anion,electron affinity (kJ/mol)
COC1(N)CC[N]C1,COC1(N)CC[N-]C1,77.1
CN(C=C[CH]C#N)CC(C)(C)C,CN(C=C[CH-]C#N)CC(C)(C)C,105.5
CSC1CCC[C](C#N)N1,CSC1CCC[C-](C#N)N1,115.8
COC1([NH])CCNC1,COC1([NH-])CCNC1,146.5
CN(C)COCO[CH]S(C)=O,CN(C)COCO[CH-]S(C)=O,159.2
C=Cc1cc([NH])[nH]n1,C=Cc1cc([NH-])[nH]n1,170.0
[CH2]S(=O)COCOCN(C)C,[CH2-]S(=O)COCOCN(C)C,195.0
CC(=O)[CH]C1CCC(OC(F)(F)F)CC1,CC(=O)[CH-]C1CCC(OC(F)(F)F)CC1,198.4
[CH2]C(=O)Nc1cnn(C(F)(F)F)c1,[CH2-]C(=O)Nc1cnn(C(F)(F)F)c1,203.6
[CH2]C(=O)CC1CCC(OC(F)(F)F)CC1,[CH2-]C(=O)CC1CCC(OC(F)(F)F)CC1,207.2
C=CC1=N[N]C(N)=C1,C=Cc1cc(N)[n-]n1,224.2
[CH2]C(=O)OC(O)C(O)C[N+](=O)[O-],[CH2-]C(=O)OC(O)C(O)C[N+](=O)[O-],262.8
C=CC1=Cc2cccc(Br)c2[N]1,C=Cc1cc2cccc(Br)c2[n-]1,274.1
[C]#CC1CCN(OC)C1,[C-]#CC1CCN(OC)C1,287.1
CC(=O)[N]c1cnn(C(F)(F)F)c1,CC(=O)[N-]c1cnn(C(F)(F)F)c1,290.5
CC(=O)OC(O)C([O])C[N+](=O)[O-],CC(=O)OC(O)C([O-])C[N+](=O)[O-],335.4